Calculated vibrations (isolated molecules, harmonic):

**CO[C@H](C)CCC(N)=O, C6H13NO2**

Vibrational wavenumbers, cm⁻¹: 24, 38, 61, 103, 114, 188, 208, 235, 298, 308, 352, 442, 484, 516, 525, 622, 649, 781, 818, 899, 919, 977, 1042, 1079, 1111, 1130, 1135, 1183, 1186, 1203, 1247, 1282, 1311, 1351, 1388, 1410, 1421, 1428, 1467, 1474, 1479, 1494, 1501, 1514, 1522, 1626, 1763, 2994, 3000, 3042, 3045, 3056, 3062, 3099, 3114, 3124, 3125, 3132, 3613, 3755
Zero-point energy: 120.8 kcal/mol
Entropy at 298.15 K (vibrations below 60 cm^-1 counted as 60): 439.7 J/(mol K)
Rotational constants (GHz): 2.467, 0.954, 0.831

**CS(=O)(=O)[C@]1([C@H](F)CCO)CCCN1C#N, C9H15FN2O3S**

Vibrational wavenumbers, cm⁻¹: 45, 55, 72, 82, 101, 123, 138, 178, 181, 208, 237, 249, 270, 280, 284, 293, 328, 339, 374, 396, 470, 491, 500, 514, 542, 560, 603, 611, 720, 765, 824, 846, 890, 910, 940, 957, 985, 990, 1004, 1008, 1041, 1074, 1097, 1105, 1138, 1140, 1173, 1194, 1211, 1230, 1233, 1260, 1290, 1307, 1309, 1343, 1348, 1362, 1368, 1374, 1390, 1411, 1426, 1454, 1462, 1470, 1484, 1490, 1502, 1526, 1533, 2272, 3029, 3050, 3052, 3071, 3080, 3081, 3089, 3090, 3126, 3139, 3141, 3156, 3167, 3176, 3865
Zero-point energy: 156.8 kcal/mol
Entropy at 298.15 K (vibrations below 60 cm^-1 counted as 60): 541.0 J/(mol K)
Rotational constants (GHz): 0.597, 0.449, 0.404

**CS(=O)(=O)[C@]1([C@@H](F)CCO)CCCN1C#N, C9H15FN2O3S**

Vibrational wavenumbers, cm⁻¹: 26, 40, 62, 84, 90, 113, 133, 144, 188, 201, 223, 238, 256, 263, 272, 293, 310, 338, 374, 383, 446, 489, 506, 521, 537, 560, 601, 637, 709, 761, 811, 843, 880, 902, 945, 954, 984, 992, 996, 1032, 1052, 1084, 1097, 1108, 1130, 1138, 1171, 1199, 1217, 1237, 1238, 1262, 1292, 1314, 1322, 1340, 1349, 1358, 1363, 1368, 1392, 1403, 1419, 1455, 1458, 1467, 1468, 1498, 1506, 1525, 1533, 2275, 3028, 3061, 3061, 3067, 3072, 3076, 3090, 3104, 3121, 3127, 3134, 3144, 3168, 3208, 3863
Zero-point energy: 156.5 kcal/mol
Entropy at 298.15 K (vibrations below 60 cm^-1 counted as 60): 548.9 J/(mol K)
Rotational constants (GHz): 0.626, 0.409, 0.384